# Acidities of C=Cc1nn[nH]n1, calculated (isolated molecules, 298.15 K, ±0.4 kcal/mol)

ion formed: atom | deprotonation enthalpy (kcal/mol)
C=Cc1nn[n-]n1: N | 329.8